# Computed enthalpies of isomers (gas phase, 298.15 K, machine-learned potential, ±0.2 kcal/mol)

## C7H13BO3

isomer: ΔH relative to the lowest isomer listed (kcal/mol)
COC/C=C(\B(O)O)C1CC1: 0.0
COC/C=C(/B(O)O)C1CC1: 2.8

## C7H10F3N3O

O/N=C/[C@@]12CN[C@@H](C(F)(F)F)C[C@@H]1N2: 0.9
O/N=C\[C@@]12CN[C@@H](C(F)(F)F)C[C@@H]1N2: 2.8
O/N=C/[C@@]12CN[C@H](C(F)(F)F)C[C@@H]1N2: 0.0

## C3H3BrN2S2

CSc1snnc1Br: 24.2
CSc1nc(Br)ns1: 0.0